Computed effects of one substituent (gas phase, 298.15 K, ±0.5 kcal/mol)

Bond dissociation enthalpy

| substituent | molecule | product | bond dissociation enthalpy (kcal/mol) |
| --- | --- | --- | --- |
| propargyl | C#CCC(=O)CC(=O)CF | C#CCC(=O)[CH]C(=O)CF + [H] | 93.0 |
| fluoromethyl | O=C(CF)CC(=O)CF | O=C([CH]C(=O)CF)CF + [H] | 93.2 |
| H | O=CCC(=O)CF | O=C[CH]C(=O)CF + [H] | 90.4 |
| hydroxy | O=C(O)CC(=O)CF | O=C(O)[CH]C(=O)CF + [H] | 92.5 |
| hydroxymethyl | O=C(CO)CC(=O)CF | O=C([CH]C(=O)CF)CO + [H] | 92.0 |
| amino | NC(=O)CC(=O)CF | NC(=O)[CH]C(=O)CF + [H] | 90.6 |

| substituent | molecule | product | bond dissociation enthalpy (kcal/mol) |
| --- | --- | --- | --- |
| methylthio | CSCNC(=O)c1cccc(OC(C)=O)c1 | CSCNC(=O)c1cc[c]c(OC(C)=O)c1 + [H] | 114.9 |
| acetyl | CC(=O)CNC(=O)c1cccc(OC(C)=O)c1 | CC(=O)CNC(=O)c1cc[c]c(OC(C)=O)c1 + [H] | 113.8 |
| amino | CC(=O)Oc1cccc(C(=O)NCN)c1 | CC(=O)Oc1[c]ccc(C(=O)NCN)c1 + [H] | 114.9 |
| cyano | CC(=O)Oc1cccc(C(=O)NCC#N)c1 | CC(=O)Oc1[c]ccc(C(=O)NCC#N)c1 + [H] | 115.0 |
| isopropyl | CC(=O)Oc1cccc(C(=O)NCC(C)C)c1 | CC(=O)Oc1[c]ccc(C(=O)NCC(C)C)c1 + [H] | 114.9 |
| cyclopropyl | CC(=O)Oc1cccc(C(=O)NCC2CC2)c1 | CC(=O)Oc1[c]ccc(C(=O)NCC2CC2)c1 + [H] | 114.9 |
| aminomethyl | CC(=O)Oc1cccc(C(=O)NCCN)c1 | CC(=O)Oc1[c]ccc(C(=O)NCCN)c1 + [H] | 114.8 |
| methyl | CCNC(=O)c1cccc(OC(C)=O)c1 | CCNC(=O)c1cc[c]c(OC(C)=O)c1 + [H] | 114.9 |

Proton affinity

| substituent | molecule | product | proton affinity (kcal/mol) |
| --- | --- | --- | --- |
| acetyl | C=CC(O)(C#N)CC(C)=O | C=CC(O)(C#[NH+])CC(C)=O | 194.1 |
| bromo | C=CC(O)(C#N)CBr | C=CC(O)(C#[NH+])CBr | 187.1 |
| fluoro | C=CC(O)(C#N)CF | C=CC(O)(C#[NH+])CF | 186.5 |
| H | C=CC(C)(O)C#N | C=CC(C)(O)C#[NH+] | 188.0 |
| phenyl | C=CC(O)(C#N)Cc1ccccc1 | C=CC(O)(C#[NH+])Cc1ccccc1 | 193.6 |
| nitro | C=CC(O)(C#N)C[N+](=O)[O-] | C=CC(O)(C#[NH+])C[N+](=O)[O-] | 184.8 |